# Computed bonds broken and formed (gas phase, 298.15 K, bond dissociation enthalpies in kcal/mol, from a machine-learned potential, ±0.6 kcal/mol)

CC(=O)c1cccc2cc(C(F)(F)F)[nH]c12 + [H][H] -> CC=O + FC(F)(F)c1cc2ccccc2[nH]1: ΔH 6.0 kcal/mol
  broken: C-C in CC(=O)c1cccc2cc(C(F)(F)F)[nH]c12 104.2, H-H in [H][H] 104.1
  formed: C-H in CC=O 89.1, C-H in FC(F)(F)c1cc2ccccc2[nH]1 113.2